Interaction energies, calculated (isolated molecules, molecules kept rigid in the shapes that they have in contact, zero with the same shapes far apart, from a machine-learned potential, ±0.1 kcal/mol):

[C-]#[N+]C (methyl isocyanide) and CN(C)C (trimethylamine), C···N:

{"distance_angstrom": 2.97, "interaction_energy_kcal_per_mol": -2.2}
{"distance_angstrom": 3.17, "interaction_energy_kcal_per_mol": -4.3}
{"distance_angstrom": 3.37, "interaction_energy_kcal_per_mol": -4.7}
{"distance_angstrom": 3.57, "interaction_energy_kcal_per_mol": -4.5}
{"distance_angstrom": 3.77, "interaction_energy_kcal_per_mol": -3.9}
{"distance_angstrom": 4.07, "interaction_energy_kcal_per_mol": -3.1}
{"distance_angstrom": 4.37, "interaction_energy_kcal_per_mol": -2.3}
{"distance_angstrom": 4.87, "interaction_energy_kcal_per_mol": -1.5}
{"distance_angstrom": 5.37, "interaction_energy_kcal_per_mol": -0.9}
{"distance_angstrom": 6.37, "interaction_energy_kcal_per_mol": -0.4}
{"distance_angstrom": 7.37, "interaction_energy_kcal_per_mol": -0.2}
{"distance_angstrom": 9.37, "interaction_energy_kcal_per_mol": -0.1}

C=C(F)C1CC1 and CNC(C)=O (N-methylacetamide), C···O:

{"distance_angstrom": 2.91, "interaction_energy_kcal_per_mol": -2.4}
{"distance_angstrom": 3.11, "interaction_energy_kcal_per_mol": -4.7}
{"distance_angstrom": 3.31, "interaction_energy_kcal_per_mol": -5.3}
{"distance_angstrom": 3.51, "interaction_energy_kcal_per_mol": -5.0}
{"distance_angstrom": 3.71, "interaction_energy_kcal_per_mol": -4.4}
{"distance_angstrom": 4.01, "interaction_energy_kcal_per_mol": -3.5}
{"distance_angstrom": 4.31, "interaction_energy_kcal_per_mol": -2.7}
{"distance_angstrom": 4.81, "interaction_energy_kcal_per_mol": -1.7}
{"distance_angstrom": 5.31, "interaction_energy_kcal_per_mol": -1.1}
{"distance_angstrom": 6.31, "interaction_energy_kcal_per_mol": -0.6}
{"distance_angstrom": 7.31, "interaction_energy_kcal_per_mol": -0.3}
{"distance_angstrom": 9.31, "interaction_energy_kcal_per_mol": -0.1}

FC(F)F (fluoroform) and NC(N)=O (urea), C···O:

{"distance_angstrom": 2.71, "interaction_energy_kcal_per_mol": -2.6}
{"distance_angstrom": 2.91, "interaction_energy_kcal_per_mol": -5.9}
{"distance_angstrom": 3.11, "interaction_energy_kcal_per_mol": -6.6}
{"distance_angstrom": 3.31, "interaction_energy_kcal_per_mol": -6.2}
{"distance_angstrom": 3.51, "interaction_energy_kcal_per_mol": -5.4}
{"distance_angstrom": 3.81, "interaction_energy_kcal_per_mol": -4.2}
{"distance_angstrom": 4.11, "interaction_energy_kcal_per_mol": -3.2}
{"distance_angstrom": 4.61, "interaction_energy_kcal_per_mol": -2.1}
{"distance_angstrom": 5.11, "interaction_energy_kcal_per_mol": -1.4}
{"distance_angstrom": 6.11, "interaction_energy_kcal_per_mol": -0.7}
{"distance_angstrom": 7.11, "interaction_energy_kcal_per_mol": -0.4}
{"distance_angstrom": 9.11, "interaction_energy_kcal_per_mol": -0.2}

c1ccccc1 (benzene) and c1ccc2ccccc2c1 (naphthalene), C···C:

{"distance_angstrom": 2.99, "interaction_energy_kcal_per_mol": -1.6}
{"distance_angstrom": 3.19, "interaction_energy_kcal_per_mol": -3.6}
{"distance_angstrom": 3.39, "interaction_energy_kcal_per_mol": -4.1}
{"distance_angstrom": 3.59, "interaction_energy_kcal_per_mol": -3.9}
{"distance_angstrom": 3.79, "interaction_energy_kcal_per_mol": -3.3}
{"distance_angstrom": 4.09, "interaction_energy_kcal_per_mol": -2.5}
{"distance_angstrom": 4.39, "interaction_energy_kcal_per_mol": -1.7}
{"distance_angstrom": 4.89, "interaction_energy_kcal_per_mol": -0.9}
{"distance_angstrom": 5.39, "interaction_energy_kcal_per_mol": -0.5}
{"distance_angstrom": 6.39, "interaction_energy_kcal_per_mol": -0.2}
{"distance_angstrom": 7.39, "interaction_energy_kcal_per_mol": 0.0}
{"distance_angstrom": 9.39, "interaction_energy_kcal_per_mol": 0.0}

Cl[P@@H]CBr and N (ammonia), P···N:

{"distance_angstrom": 2.95, "interaction_energy_kcal_per_mol": -2.9}
{"distance_angstrom": 3.15, "interaction_energy_kcal_per_mol": -4.3}
{"distance_angstrom": 3.35, "interaction_energy_kcal_per_mol": -4.7}
{"distance_angstrom": 3.55, "interaction_energy_kcal_per_mol": -4.5}
{"distance_angstrom": 3.75, "interaction_energy_kcal_per_mol": -4.0}
{"distance_angstrom": 4.05, "interaction_energy_kcal_per_mol": -3.2}
{"distance_angstrom": 4.35, "interaction_energy_kcal_per_mol": -2.4}
{"distance_angstrom": 4.85, "interaction_energy_kcal_per_mol": -1.5}
{"distance_angstrom": 5.35, "interaction_energy_kcal_per_mol": -1.0}
{"distance_angstrom": 6.35, "interaction_energy_kcal_per_mol": -0.4}
{"distance_angstrom": 7.35, "interaction_energy_kcal_per_mol": -0.2}
{"distance_angstrom": 9.35, "interaction_energy_kcal_per_mol": -0.1}

O=C1C[C@@H]1Cl and CF (fluoromethane), C···F:

{"distance_angstrom": 2.43, "interaction_energy_kcal_per_mol": -2.4}
{"distance_angstrom": 2.63, "interaction_energy_kcal_per_mol": -4.3}
{"distance_angstrom": 2.83, "interaction_energy_kcal_per_mol": -4.7}
{"distance_angstrom": 3.03, "interaction_energy_kcal_per_mol": -4.5}
{"distance_angstrom": 3.23, "interaction_energy_kcal_per_mol": -4.0}
{"distance_angstrom": 3.53, "interaction_energy_kcal_per_mol": -3.2}
{"distance_angstrom": 3.83, "interaction_energy_kcal_per_mol": -2.5}
{"distance_angstrom": 4.33, "interaction_energy_kcal_per_mol": -1.7}
{"distance_angstrom": 4.83, "interaction_energy_kcal_per_mol": -1.1}
{"distance_angstrom": 5.83, "interaction_energy_kcal_per_mol": -0.6}
{"distance_angstrom": 6.83, "interaction_energy_kcal_per_mol": -0.3}
{"distance_angstrom": 8.83, "interaction_energy_kcal_per_mol": -0.1}